**Calculated bond dissociation enthalpies (gas phase, 298.15 K, machine-learned potential, ±0.02 eV)**

Nc1cccnn1

bond: radicals formed | bond dissociation enthalpy (eV)
- C-H: Nc1c[c]cnn1 + hydrogen atom, [H] | 4.828
- C-H: Nc1[c]ccnn1 + hydrogen atom, [H] | 4.793
- C-H: Nc1cc[c]nn1 + hydrogen atom, [H] | 4.750
- C-N: amino radical, [NH2] + [c]1cccnn1 | 4.600
- N-H: [NH]c1cccnn1 + hydrogen atom, [H] | 4.174

O=Cc1ccc(F)nn1

- C-F: O=Cc1cc[c]nn1 + fluorine atom, [F] | 5.456
- C-H: O=Cc1[c]cc(F)nn1 + hydrogen atom, [H] | 4.963
- C-H: O=Cc1c[c]c(F)nn1 + hydrogen atom, [H] | 4.935
- C-C: formyl radical, [CH]=O + Fc1cc[c]nn1 | 4.151
- C-H: O=[C]c1ccc(F)nn1 + hydrogen atom, [H] | 4.087

O=Cc1cccnn1

- C-H: O=Cc1[c]ccnn1 + hydrogen atom, [H] | 4.927
- C-H: O=Cc1c[c]cnn1 + hydrogen atom, [H] | 4.854
- C-H: O=Cc1cc[c]nn1 + hydrogen atom, [H] | 4.746
- C-C: formyl radical, [CH]=O + [c]1cccnn1 | 4.102
- C-H: O=[C]c1cccnn1 + hydrogen atom, [H] | 4.081

OCc1ccc(F)nn1

- C-F: OCc1cc[c]nn1 + fluorine atom, [F] | 5.441
- C-H: OCc1c[c]c(F)nn1 + hydrogen atom, [H] | 4.935
- C-H: OCc1[c]cc(F)nn1 + hydrogen atom, [H] | 4.867
- O-H: [O]Cc1ccc(F)nn1 + hydrogen atom, [H] | 4.604
- C-C: [CH2]O + Fc1cc[c]nn1 | 4.321
- C-O: hydroxyl radical, [OH] + [CH2]c1ccc(F)nn1 | 3.675
- C-H: O[CH]c1ccc(F)nn1 + hydrogen atom, [H] | 3.474

OCc1ccc(O)nn1

- C-O: OCc1cc[c]nn1 + hydroxyl radical, [OH] | 5.026
- C-H: OCc1c[c]c(O)nn1 + hydrogen atom, [H] | 4.924
- C-H: OCc1[c]cc(O)nn1 + hydrogen atom, [H] | 4.861
- O-H: [O]Cc1ccc(O)nn1 + hydrogen atom, [H] | 4.611
- O-H: [O]c1ccc(CO)nn1 + hydrogen atom, [H] | 4.321
- C-C: [CH2]O + Oc1cc[c]nn1 | 4.316
- C-O: hydroxyl radical, [OH] + [CH2]c1ccc(O)nn1 | 3.667
- C-H: O[CH]c1ccc(O)nn1 + hydrogen atom, [H] | 3.484

Oc1ccc(Cl)nn1

- C-O: hydroxyl radical, [OH] + Clc1cc[c]nn1 | 5.031
- C-H: Oc1[c]cc(Cl)nn1 + hydrogen atom, [H] | 4.920
- C-H: Oc1c[c]c(Cl)nn1 + hydrogen atom, [H] | 4.915
- O-H: [O]c1ccc(Cl)nn1 + hydrogen atom, [H] | 4.294
- C-Cl: Oc1cc[c]nn1 + chlorine atom, [Cl] | 4.039

Sc1ccc(Br)nn1

- C-H: Sc1c[c]c(Br)nn1 + hydrogen atom, [H] | 4.894
- C-H: Sc1[c]cc(Br)nn1 + hydrogen atom, [H] | 4.849
- S-H: [S]c1ccc(Br)nn1 + hydrogen atom, [H] | 3.781
- C-S: sulfanyl radical, [SH] + Brc1cc[c]nn1 | 3.749
- C-Br: Sc1cc[c]nn1 + bromine atom, [Br] | 3.370

Sc1ccc(Cl)nn1

- C-H: Sc1c[c]c(Cl)nn1 + hydrogen atom, [H] | 4.902
- C-H: Sc1[c]cc(Cl)nn1 + hydrogen atom, [H] | 4.855
- C-Cl: Sc1cc[c]nn1 + chlorine atom, [Cl] | 4.029
- S-H: [S]c1ccc(Cl)nn1 + hydrogen atom, [H] | 3.777
- C-S: sulfanyl radical, [SH] + Clc1cc[c]nn1 | 3.753